**Tautomers, computed (isolated molecules, 298.15 K, ±1.5 kJ/mol)**

tautomer A: tautomer B | ΔH (A to B) (kJ/mol) | ΔG (A to B) (kJ/mol)
- CC(C)COC[N+](=O)[O-]: CC(C)COC=[N+]([O-])O | 60 | 59
- COCC(=S)OC: COC=C(S)OC | 56 | 54
- COCC(=O)NCCl: COCC(O)=NCCl | 64 | 67
- COCC(=O)NCCl: COC=C(O)NCCl | 97 | 98
- CC(=O)OC=S: C=C(O)OC=S | 92 | 97
- C=Cc1cnccc1O: C=CC1C=NC=CC1=O | 98 | 95
- C=Cc1cnccc1O: C=Cc1c[nH]ccc1=O | 7 | 7
- O=[N+]([O-])CC=NCO: [O-][N+](O)=CC=NCO | 21 | 25
- O=[N+]([O-])CC=NCO: O=[N+]([O-])C=CNCO | -25 | -23
- O=[N+]([O-])CC=NCO: [O-][N+](O)=C=CNCO | 144 | 147